Calculated geometry (gas phase, Å, at the energy minimum)

29
C12H10ClN3O2S
C 0.976 -0.764 -0.941
C -1.036 2.213 0.771
N 1.005 -1.926 -0.248
H 2.839 -5.539 -2.910
H -2.908 3.278 -1.848
H -0.826 0.082 3.305
C 2.092 -5.356 -0.852
C -1.717 4.553 -0.583
H 1.233 -4.399 0.959
N 0.043 0.014 1.051
H -0.463 5.557 0.844
C -0.649 0.991 1.514
O 1.351 -0.610 -2.074
C -1.898 2.174 -0.325
C -2.239 3.337 -1.003
C 1.556 -4.300 -0.067
O 0.469 0.313 -0.267
C 2.417 -4.953 -2.112
C 1.493 -3.124 -0.763
H 0.673 -1.900 0.702
H 2.227 -6.364 -0.491
C -0.867 4.611 0.516
Cl -2.595 0.680 -0.837
H -1.979 5.456 -1.115
S 2.083 -3.288 -2.374
N -0.992 0.963 2.847
C -0.535 3.445 1.191
H 0.127 3.472 2.044
H -1.877 1.386 3.067

Structure: N/C(=N/OC(=O)Nc1cccs1)c1ccccc1Cl

29
C12H10ClN3O2S
C 1.641 0.861 -1.798
C -0.341 -0.538 2.709
O 2.493 1.191 -2.582
H 3.214 -1.384 0.298
C 1.337 -1.125 0.988
H -0.569 4.152 -5.594
H -2.281 -2.458 4.711
H 2.796 -2.373 1.634
C -0.881 -3.201 3.277
N 0.901 -0.295 0.101
C -1.550 -2.195 3.960
O 1.987 0.033 -0.764
H -0.254 0.866 -1.107
C -0.200 2.071 -2.802
C 0.059 -2.867 2.311
N 0.343 1.233 -1.831
H -0.118 0.493 2.478
H -1.085 -4.243 3.476
C -1.771 3.319 -3.953
C -0.660 3.548 -4.707
H -2.246 2.153 -2.123
S 0.725 2.734 -4.096
C -1.510 2.464 -2.848
H -1.803 -0.076 4.202
C -1.283 -0.861 3.675
Cl 0.828 -4.161 1.449
N 2.620 -1.547 1.093
C 0.348 -1.534 2.013
H -2.740 3.740 -4.170

Structure: N/C(=N\OC(=O)Nc1cccs1)c1ccccc1Cl

31
C13H12N2O4
O 1.450 4.021 2.099
C 1.528 -0.834 2.343
C -2.948 -1.304 -3.162
C -3.899 -1.800 -4.153
H -4.387 0.150 -4.612
H 1.477 2.183 0.083
C 2.554 -1.609 0.160
O 3.658 -1.461 0.618
C 1.997 0.620 2.377
H -0.139 2.675 0.505
C 1.270 -1.423 0.960
C 0.914 1.668 2.084
O -0.490 -1.389 -0.721
H 2.407 -1.902 -0.894
N -4.560 -0.817 -4.811
C 0.002 0.654 -0.040
N -0.981 0.764 -1.015
C -1.225 -0.457 -1.375
C 0.577 1.862 0.614
H 2.837 0.764 1.695
O -4.064 -2.985 -4.350
H 1.596 2.925 3.775
H 0.009 1.375 2.634
H 2.294 -1.450 2.812
C 1.352 2.979 2.697
H 0.618 -0.933 2.937
H 0.861 -2.433 1.075
C 0.291 -0.662 0.138
H -5.230 -1.079 -5.509
H 2.386 0.806 3.381
C -2.156 -0.909 -2.340

Structure: NC(=O)C#Cc1nc2c(o1)[C@@H](C=O)CC[C@@H](C=O)C2

38
C14H18N4O2
C -2.944 -0.231 -2.435
H 0.132 0.578 3.108
H 2.476 1.607 2.283
C 1.127 0.716 -1.617
C -0.496 -1.042 0.327
H -4.427 0.567 -3.768
H -0.669 1.668 0.058
C -3.890 0.674 -2.836
H -0.086 -1.156 2.908
H 0.312 1.240 -2.149
H 1.478 -3.650 -0.292
C 1.453 1.277 -0.255
O 1.687 -0.223 -2.139
H 3.566 1.046 -0.061
H 1.664 2.339 -0.438
H 2.195 -0.539 3.623
H -1.327 -1.900 -1.348
C -1.328 -0.998 -0.750
H 2.690 -0.450 0.043
O -0.070 -3.059 1.574
H 0.335 1.954 1.458
C 2.754 0.623 1.894
C 0.415 -0.283 2.499
C 0.183 1.281 0.617
C 0.148 -2.391 0.579
C 2.671 0.592 0.367
C -2.290 -0.009 -1.205
C -4.139 1.754 -1.986
N -2.583 1.054 -0.440
H 1.264 -2.147 -1.140
N -3.506 1.934 -0.834
C 1.926 -0.472 2.566
H -2.692 -1.097 -3.030
H 2.190 -1.434 2.118
N 0.981 -2.786 -0.415
H 3.797 0.474 2.176
N -0.128 -0.022 1.167
H -4.872 2.511 -2.228

Structure: NC(=O)/C(=C/c1cccnn1)N1CCCC[C@@H](C=O)C1